Computed conformers of CS[C@@H]1[C@H](C[N+](=O)[O-])O[C@@H](C)C[C@@H]1OC(F)(F)F (isolated molecules, atoms numbered as in the SMILES, hydrogens last, machine-learned potential, ±0.4 kJ/mol)

conformer	shape	ΔE (kJ/mol)
1	C1-S2-C3-C4 -162°; C3-C4-C5-N6 -179°; C4-C5-N6-O7 112°; C12-C13-O14-C15 106°; C13-O14-C15-F16 -59°; S2 on C3 equatorial; C5 on C4 axial; C11 on C10 equatorial; O14 on C13 axial	0.00
2	C1-S2-C3-C4 -152°; C3-C4-C5-N6 169°; C4-C5-N6-O7 134°; C12-C13-O14-C15 138°; C13-O14-C15-F16 56°; S2 on C3 axial; C5 on C4 equatorial; C11 on C10 axial; O14 on C13 equatorial	3.31
3	C1-S2-C3-C4 -75°; C3-C4-C5-N6 88°; C4-C5-N6-O7 32°; C12-C13-O14-C15 100°; C13-O14-C15-F16 -57°; S2 on C3 equatorial; C5 on C4 axial; C11 on C10 equatorial; O14 on C13 axial	3.94
4	C1-S2-C3-C4 -151°; C3-C4-C5-N6 170°; C4-C5-N6-O7 -48°; C12-C13-O14-C15 108°; C13-O14-C15-F16 -178°; S2 on C3 axial; C5 on C4 equatorial; C11 on C10 axial; O14 on C13 equatorial	4.42
5	C1-S2-C3-C4 -139°; C3-C4-C5-N6 61°; C4-C5-N6-O7 68°; C12-C13-O14-C15 140°; C13-O14-C15-F16 176°; S2 on C3 axial; C5 on C4 equatorial; C11 on C10 axial; O14 on C13 equatorial	4.74